Computed geometry (gas phase, Å, at the energy minimum):

CN(C)[C@@H](C#C[C@]1(O)CCCO[C@@H]1CF)[C@@H](O)C(F)F, C13H20F3NO3:

Rotational constants (GHz): 0.429, 0.251, 0.198

40
C13H20F3NO3
H 1.068 -4.102 0.733
H -2.630 -2.652 0.933
H 0.208 4.134 1.736
C -0.983 -1.424 1.513
H 0.185 -0.637 -1.789
C 1.099 1.369 -1.781
H 2.218 1.577 0.018
C 1.155 1.641 -0.268
F -3.590 -0.156 1.039
C 1.078 -0.112 -2.120
C 0.511 -3.189 0.520
N 0.587 2.950 0.069
H 1.143 3.965 -1.692
H 1.204 -2.477 0.070
C -0.205 -0.299 0.972
H -2.279 -0.432 2.566
C 0.668 3.175 1.506
H 0.701 -2.304 2.499
F 2.168 -0.741 -1.615
H -0.215 -3.800 -1.432
C -2.028 -1.864 0.462
O -1.401 -2.342 -0.710
O 2.226 1.968 -2.382
H -2.339 0.019 -0.527
C 0.411 0.594 0.445
F 1.163 -0.223 -3.482
O -1.608 -1.100 2.740
H -0.695 -3.363 2.306
H 0.134 2.395 2.041
C -2.928 -0.751 -0.032
H 1.709 3.196 1.863
H -3.676 -1.149 -0.713
C -0.075 -2.617 1.803
H 0.821 4.977 -0.282
H 0.164 1.794 -2.164
C 1.267 4.043 -0.617
C -0.603 -3.496 -0.462
H -1.244 -4.297 -0.075
H 2.343 4.068 -0.398
H 2.270 1.663 -3.292

CN(C)[C@@H](C(=O)c1ccccn1)[C@@H]1NC[C@@H]2C[C@@H](Cl)CS[C@H]21, C16H22ClN3OS:

Rotational constants (GHz): 0.585, 0.119, 0.112

44
C16H22ClN3OS
C -0.733 3.792 -2.987
N 1.505 -0.914 -0.629
H 2.147 -2.485 -1.823
H 0.459 -2.598 -1.290
C -1.095 2.644 -0.775
C 1.467 -2.321 -0.988
H -2.165 2.262 -2.593
S 1.417 2.357 -1.849
C -0.011 -2.293 2.157
H -1.780 -5.469 3.245
C -0.005 1.609 -1.036
H 0.919 -2.223 4.080
C 0.439 -0.519 0.286
C 0.491 2.937 -3.290
O 1.438 -0.463 2.460
N -0.835 -2.898 1.295
H -2.544 1.124 -0.253
C -1.259 -4.564 2.970
H 1.772 -2.989 -0.168
C 2.846 -0.524 -0.226
H -0.486 -0.956 -0.091
H -0.233 -4.326 4.847
H 3.519 -0.705 -1.063
C -1.743 3.120 -2.059
H 3.214 -1.081 0.646
Cl -0.229 5.374 -2.302
H -2.625 2.536 0.805
H -2.100 -4.487 0.991
H 2.884 0.536 0.011
H -2.557 3.817 -1.860
C 0.670 -1.032 1.707
N -0.972 1.264 1.143
H -1.215 4.044 -3.930
C -1.440 -4.013 1.706
H -0.634 3.497 -0.269
H 1.192 3.497 -3.906
H -0.742 1.913 1.883
C 0.239 -2.769 3.444
H 0.158 2.065 -3.860
C -0.400 -3.927 3.857
C -1.947 1.897 0.242
H -0.391 0.830 -1.704
C 0.252 0.991 0.346
H 1.112 1.453 0.831

CN(C)[C@@H](C(=O)c1ccccn1)[C@@H]1NC[C@H]2C[C@@H](Cl)CS[C@@H]21, C16H22ClN3OS:

Rotational constants (GHz): 0.470, 0.124, 0.121

44
C16H22ClN3OS
C 1.536 1.641 -2.225
H -0.806 4.860 3.927
C 0.128 0.635 -0.461
O -1.328 2.252 -1.461
H 1.097 -3.828 1.476
C 2.416 1.385 -0.008
H 0.242 0.297 0.567
N -1.965 -0.577 -0.731
H 3.419 1.307 -0.430
H 2.244 2.432 0.275
H -2.940 -2.011 0.473
H -2.646 -0.210 -1.377
H -2.002 5.691 1.892
H 2.776 -4.088 -0.324
C -0.588 -0.449 -1.258
H -0.932 -4.449 -0.714
H -0.556 -1.941 0.991
H -1.943 4.263 -0.181
C -0.757 2.758 0.767
H 1.328 2.712 -2.094
H 2.368 0.774 0.890
S 1.779 -1.992 -0.758
H 0.377 2.684 3.809
C -0.729 1.898 -0.463
N 1.466 0.887 -0.986
C 0.804 -4.260 0.521
C -2.221 -1.966 -0.344
H -0.591 -0.177 -2.313
N -0.116 2.307 1.851
C -1.448 3.969 0.732
C 0.004 -1.854 -1.071
H -1.284 -4.335 1.008
Cl 0.984 -6.041 0.721
C -1.476 4.748 1.878
C -0.837 -2.443 0.060
H -0.203 -2.433 -1.977
C -0.650 -3.941 0.213
C -0.150 3.069 2.945
H 1.485 -4.268 -1.515
H 0.827 1.252 -2.951
H -2.596 -2.587 -1.168
H 2.541 1.536 -2.633
C 1.756 -3.798 -0.567
C -0.813 4.289 3.010